Distorted molecules: computed positions (Å) and forces (kJ/mol/Å, ±0.9); atoms in the order of the SMILES, hydrogens last

**C#CCCSSCC(F)F**

Energy above the relaxed shape: 347.2 kJ/mol

atom x y z Fx Fy Fz
C1 -2.040 0.891 -1.638 -1854.3 -590.9 -896.0
C2 -1.075 1.216 -1.279 1834.7 623.1 786.7
C3 0.338 1.659 -0.577 -1012.6 395.2 145.1
C4 1.355 1.144 -1.250 781.8 -380.9 -54.6
S5 1.749 -0.743 -1.059 -76.8 58.7 -139.6
S6 1.903 -0.983 0.881 -76.4 -85.1 124.2
C7 0.320 -1.993 1.357 485.7 145.2 205.5
C8 -0.784 -1.151 1.405 -371.2 282.1 -110.5
F9 -0.651 -0.136 2.295 10.0 -7.1 67.3
F10 -1.871 -1.906 1.811 19.2 45.8 -24.8
H11 -2.968 0.643 -2.335 242.4 54.9 233.7
H12 0.175 1.305 0.441 57.5 28.0 15.5
H13 0.243 2.869 -0.594 58.0 -270.9 17.1
H14 2.294 1.399 -0.694 -40.8 55.0 -102.6
H15 1.453 1.260 -2.288 3.0 45.9 -120.4
H16 0.258 -2.712 0.652 -25.9 -242.5 -182.0
H17 0.618 -2.297 2.369 -29.3 -43.7 -35.8
H18 -1.021 -0.600 0.447 -4.9 -113.0 70.9

**F[C@H](CBr)c1ccncc1**

Energy above the relaxed shape: 53.0 kJ/mol

atom x y z Fx Fy Fz
F1 0.279 -1.455 -2.002 -0.2 1.0 1.0
C2 0.716 -1.175 -0.710 3.1 -3.2 0.6
C3 0.242 -2.341 0.138 0.6 -0.4 -1.3
Br4 0.983 -2.236 1.922 -0.3 0.6 -0.4
C5 0.163 0.152 -0.278 -9.9 4.3 -1.6
C6 -1.131 0.526 -0.626 -2.2 -2.7 -2.4
C7 -1.610 1.753 -0.187 -0.2 -3.5 -1.6
N8 -0.902 2.604 0.561 33.0 5.9 17.1
C9 0.337 2.231 0.888 157.1 244.7 195.4
C10 0.910 1.029 0.494 22.8 9.2 12.8
H11 1.805 -1.147 -0.731 0.9 0.4 0.3
H12 -0.839 -2.338 0.236 -0.7 0.0 0.7
H13 0.585 -3.276 -0.291 -0.8 1.2 0.4
H14 -1.748 -0.114 -1.242 1.7 2.2 1.5
H15 -2.610 2.072 -0.449 1.0 0.2 0.5
H16 1.012 3.072 1.612 -204.8 -260.2 -222.6
H17 1.922 0.785 0.789 -0.9 0.2 -0.4